Bond lengths and angles (computed, gas phase, atoms numbered as in the SMILES, hydrogens last)

CC(C)(C)[C@](O)(C#N)C[SiH3]:

bond: length (Å)
- C1-C2: 1.531
- C2-C3: 1.528
- C2-C4: 1.528
- C2-C5: 1.560
- C5-O6: 1.423
- C5-C7: 1.488
- C7#N8: 1.157
- C5-C9: 1.529
- C9-Si10: 1.886

angle: value (degrees)
- C1-C2-C3: 109.0
- C1-C2-C4: 108.8
- C1-C2-C5: 109.3
- C3-C2-C4: 109.7
- C3-C2-C5: 110.2
- C4-C2-C5: 109.9
- C2-C5-O6: 111.4
- C2-C5-C7: 108.5
- C2-C5-C9: 114.7
- O6-C5-C7: 108.5
- O6-C5-C9: 105.4
- C7-C5-C9: 108.2
- C5-C7-N8: 178.9
- C5-C9-Si10: 113.4

C=C(/C=C/c1ccc(Cl)cc1)NC(C)=O:

bond: length (Å)
- C1=C2: 1.345
- C2-C3: 1.460
- C3=C4: 1.343
- C4-C5: 1.465
- C5:C6: 1.398
- C6:C7: 1.389
- C7:C8: 1.387
- C8-Cl9: 1.730
- C8:C10: 1.390
- C10:C11: 1.386
- C2-N12: 1.403
- N12-C13: 1.372
- C13-C14: 1.511
- C13=O15: 1.213
- C11:C5: 1.400

angle: value (degrees)
- C1-C2-C3: 120.0
- C1-C2-N12: 124.4
- C3-C2-N12: 115.6
- C2-C3-C4: 126.7
- C3-C4-C5: 125.3
- C4-C5-C6: 119.1
- C4-C5-C11: 122.8
- C6-C5-C11: 118.1
- C5-C6-C7: 121.5
- C6-C7-C8: 119.0
- C7-C8-Cl9: 119.7
- C7-C8-C10: 120.9
- Cl9-C8-C10: 119.5
- C8-C10-C11: 119.4

Nc1ccc([C@H]2O[C@H]2N)cc1:

bond: length (Å)
- N1-C2: 1.397
- C2:C3: 1.395
- C3:C4: 1.389
- C4:C5: 1.392
- C5-C6: 1.487
- C6-O7: 1.434
- O7-C8: 1.446
- C8-N9: 1.406
- C5:C10: 1.394
- C10:C11: 1.386
- C11:C2: 1.397
- C8-C6: 1.464

angle: value (degrees)
- N1-C2-C3: 120.7
- N1-C2-C11: 120.5
- C3-C2-C11: 118.7
- C2-C3-C4: 120.6
- C3-C4-C5: 120.8
- C4-C5-C6: 121.7
- C4-C5-C10: 118.5
- C6-C5-C10: 119.8
- C5-C6-O7: 117.1
- C5-C6-C8: 121.7
- O7-C6-C8: 59.9
- C6-O7-C8: 61.1
- O7-C8-N9: 120.7
- O7-C8-C6: 59.0

Nc1ccc([C@H]2O[C@@H]2N)cc1:

bond: length (Å)
- N1-C2: 1.397
- C2:C3: 1.395
- C3:C4: 1.388
- C4:C5: 1.392
- C5-C6: 1.482
- C6-O7: 1.442
- O7-C8: 1.440
- C8-N9: 1.410
- C5:C10: 1.393
- C10:C11: 1.386
- C11:C2: 1.397
- C8-C6: 1.459

angle: value (degrees)
- N1-C2-C3: 120.7
- N1-C2-C11: 120.6
- C3-C2-C11: 118.7
- C2-C3-C4: 120.4
- C3-C4-C5: 121.0
- C4-C5-C6: 120.4
- C4-C5-C10: 118.6
- C6-C5-C10: 121.1
- C5-C6-O7: 117.1
- C5-C6-C8: 123.0
- O7-C6-C8: 59.5
- C6-O7-C8: 60.8
- O7-C8-N9: 119.7
- O7-C8-C6: 59.7

CC(=O)/N=C\C=C/C(C)C:

bond: length (Å)
- C1-C2: 1.504
- C2=O3: 1.209
- C2-N4: 1.405
- N4=C5: 1.278
- C5-C6: 1.459
- C6=C7: 1.343
- C7-C8: 1.498
- C8-C9: 1.529
- C8-C10: 1.528

angle: value (degrees)
- C1-C2-O3: 123.9
- C1-C2-N4: 113.5
- O3-C2-N4: 122.4
- C2-N4-C5: 121.2
- N4-C5-C6: 125.9
- C5-C6-C7: 124.5
- C6-C7-C8: 128.5
- C7-C8-C9: 109.5
- C7-C8-C10: 109.6
- C9-C8-C10: 110.6

CC(=O)/N=C\C=C\C(C)C:

bond: length (Å)
- C1-C2: 1.503
- C2=O3: 1.210
- C2-N4: 1.405
- N4=C5: 1.277
- C5-C6: 1.457
- C6=C7: 1.339
- C7-C8: 1.495
- C8-C9: 1.528
- C8-C10: 1.528

angle: value (degrees)
- C1-C2-O3: 123.8
- C1-C2-N4: 113.4
- O3-C2-N4: 122.6
- C2-N4-C5: 120.7
- N4-C5-C6: 127.2
- C5-C6-C7: 120.8
- C6-C7-C8: 125.3
- C7-C8-C9: 110.1
- C7-C8-C10: 110.3
- C9-C8-C10: 110.5